Geometry, computed (gas phase, Å, at the energy minimum)

31
C12H13N3O3
H 0.019 -1.382 -1.656
C -1.825 -0.642 -0.863
C -0.555 -1.444 -0.732
C -2.964 1.346 -1.629
N -6.312 2.304 -1.226
H 5.772 -0.428 -0.583
H 0.250 -1.360 1.268
O 5.305 0.326 -0.201
O 1.364 0.580 -0.922
C 3.353 0.922 0.982
C -3.014 -1.095 -0.296
H -3.035 -2.047 0.218
C -4.177 -0.341 -0.385
N 1.939 -0.623 2.409
H -2.957 2.294 -2.146
H 2.188 -0.254 3.315
H -0.882 0.937 -1.961
N 0.295 -0.970 0.341
C -5.346 1.670 -1.149
H -0.790 -2.490 -0.541
H 2.608 -1.344 2.166
H 3.902 1.293 1.849
C 4.176 -0.159 0.340
O 3.894 -1.332 0.316
H 3.264 1.742 0.272
C 1.972 0.426 1.398
C -4.150 0.884 -1.053
H -5.099 -0.692 0.052
H 1.425 1.282 1.799
C -1.810 0.585 -1.531
C 1.191 0.013 0.149
SMILES: N#Cc1ccc(CNC(=O)[C@@H](N)CC(=O)O)cc1

25
C8H13NO3
H -0.774 -0.944 -3.518
O 2.100 -1.239 -2.319
N -0.022 0.636 2.072
H 0.737 -1.183 -4.453
H -0.038 -0.597 3.757
H -1.635 -0.390 3.014
C -0.753 -0.992 -0.658
H 1.633 1.101 0.178
C -0.693 0.113 3.254
H 0.200 0.447 -3.982
C 0.247 -0.601 -3.680
C 0.476 -0.398 1.234
H -0.308 2.080 0.575
O -1.644 -1.469 -1.303
O -0.606 -1.210 0.657
H -0.121 0.852 -1.472
H -1.113 2.401 2.103
C 0.362 -0.077 -1.165
C -0.854 1.618 1.394
C 1.021 -0.702 -2.399
H -1.785 1.187 1.005
H 2.151 -0.560 -0.115
H 1.033 -1.092 1.857
H -0.899 0.935 3.937
C 1.285 0.083 0.028
SMILES: CC(=O)[C@@H]1C[C@@H](N(C)C)OC1=O

21
C9H10N2
C -2.807 0.063 1.722
H 2.779 -1.613 -1.640
H 0.306 -0.085 -2.022
C 2.699 0.263 -0.829
C -0.497 0.168 1.085
H -4.231 -0.135 0.119
H -3.573 0.064 2.484
C 1.341 0.187 -0.220
H 2.869 1.271 -1.214
C -2.238 -0.055 -0.639
H 3.440 0.085 -0.046
C 0.936 0.242 1.086
C -1.476 0.171 2.086
H 3.653 -0.517 -2.465
N 0.238 0.089 -1.036
H 1.584 0.332 1.941
H -2.528 -0.140 -1.677
C -0.899 0.059 -0.265
N 2.784 -0.655 -1.967
C -3.183 -0.050 0.372
H -1.198 0.255 3.128
SMILES: NCc1cc2ccccc2[nH]1

33
C9H14F4N2O4
H 1.189 2.831 1.010
H 0.847 0.987 2.425
C -0.283 -0.275 1.185
F -0.047 -3.207 -1.048
H 1.775 0.274 1.122
C 0.257 -0.444 -1.150
O -0.738 -0.378 -0.163
C 0.208 -2.558 -2.184
O 0.230 -1.483 1.636
H 1.501 3.163 -2.440
F 2.495 1.445 -0.791
C 0.637 2.017 0.537
H -0.534 1.293 -2.060
O -1.405 0.348 3.208
N -2.678 0.273 1.336
C -1.520 0.152 2.015
O -0.243 -1.294 -2.180
H 1.635 3.871 -0.963
H -3.504 0.526 1.847
H 1.179 -0.859 -0.743
C 0.826 0.750 1.363
H -0.175 -3.424 2.005
H -1.321 -2.288 2.751
C 1.153 1.915 -0.891
H -2.709 0.092 0.352
H 1.045 0.797 -2.694
F -0.384 -3.199 -3.175
F 1.530 -2.620 -2.373
H -1.391 -2.620 0.995
H -0.411 2.319 0.505
N 1.120 3.191 -1.505
C -0.736 -2.507 1.858
C 0.449 0.911 -1.788
SMILES: CO[C@@]1(C(N)=O)CC[C@@](N)(F)C[C@H](OC(F)(F)F)O1